## Proton affinities (computed, isolated molecules, 298.15 K, from a machine-learned potential, ±2 kJ/mol)

### CC(C)(C)COC(=S)CC(N)=O

ion formed	atom	proton affinity (kJ/mol)
CC(C)(C)COC(=S)CC(N)=[OH+]	O	909
CC(C)(C)COC(=[SH+])CC(N)=O	S	864

### COC(=O)c1cc(SC)[nH]n1

ion formed	atom	proton affinity (kJ/mol)
COC(=O)c1cc(SC)[nH][nH+]1	N	911
COC(=[OH+])c1cc(SC)[nH]n1	O	884
C[OH+]C(=O)c1cc(SC)[nH]n1	O	806
COC(=O)c1cc([SH+]C)[nH]n1	S	785